Enthalpies of isomers, computed (gas phase, 298.15 K)

**C7H12NO3P (±0.02 eV)**

isomer	ΔH relative to the lowest isomer listed (eV)
CP(C)[C@H]1C(=O)NC(=O)[C@@H]1CO	0.000
CC(=O)NC(=O)CC(=O)P(C)C	0.331
CP(C)[C@H]1C(=O)N[C@@H]1CC(=O)O	0.459
CP(C)[C@H]1NC(=O)[C@@H]1CC(=O)O	0.640
CC(=O)O[C@H]1NC(=O)[C@@H]1P(C)C	0.694
COC(=O)[C@H]1NC(=O)[C@@H]1P(C)C	1.079
CC(=O)O[C@H]1C(=O)N[C@H]1P(C)C	1.117
CC(=O)CC(=O)O/N=C/P(C)C	2.514
CP(C)[C@H]1CC[C@@H]([N+](=O)[O-])C1=O	3.619

**C7H12N2O2 (±0.009 eV)**

isomer	ΔH relative to the lowest isomer listed (eV)
N#C[C@](N)(CCCO)[C@H]1CO1	0.000
N#C[C@](N)(CCCO)[C@@H]1CO1	0.034